Calculated tautomers (gas phase, 298.15 K, machine-learned potential, ±0.4 kcal/mol)

tautomer A: tautomer B; ΔH (A to B) (kcal/mol); ΔG (A to B) (kcal/mol)
- CC(=O)C=CNC(C)=O: CC(=O)C=CN=C(C)O; 18.1; 17.6
- CC(=O)C=CNC(C)=O: C=C(O)CC=NC(C)=O; 24.9; 26.0
- CC(=O)C=CNC(C)=O: C=C(O)C=CN=C(C)O; 28.6; 28.9
- CC(=O)C=CNC(C)=O: C=C(O)CC=NC(=C)O; 41.2; 42.4